Computed reaction thermochemistry (isolated molecules, 298.15 K, from a machine-learned potential, ±0.7 kcal/mol):

{"reaction": "C=CC(CO)OC(=O)CBr + hydrogen bromide, Br ⇌ O=C(CBr)OC(CO)CCBr", "type": "addition of hydrogen bromide to the C=C bond", "delta_h_kcal_per_mol": -18.4}
{"reaction": "C=CC(CO)OC(=O)CC#CC + hydrogen, [H][H] ⇌ C=CC(CO)OC(=O)CC=CC", "type": "hydrogenation of the C#C bond to C=C", "delta_h_kcal_per_mol": -39.7}
{"reaction": "C=CC(CO)OC(=O)CC#N + water, O ⇌ N#CCC(=O)OC(CO)CCO", "type": "addition of water to the C=C bond", "delta_h_kcal_per_mol": -11.3}
{"reaction": "C=CC(CO)OC(=O)CCC + hydrogen chloride, Cl ⇌ CCCC(=O)OC(CO)CCCl", "type": "addition of hydrogen chloride to the C=C bond", "delta_h_kcal_per_mol": -15.5}
{"reaction": "C=CC(COC)OC(=O)CCC + water, O ⇌ CCCC(=O)OC(CCO)COC", "type": "addition of water to the C=C bond", "delta_h_kcal_per_mol": -9.7}
{"reaction": "C=CC(COC)OC(=O)CCC#N + 1,3-butadiene, C=CC=C ⇌ COCC(OC(=O)CCC#N)C1CC=CCC1", "type": "Diels-Alder reaction with 1,3-butadiene", "delta_h_kcal_per_mol": -40.7}